A distorted molecule: calculated positions (Å) and forces (kJ/mol/Å, ±0.9); atoms in the order of the SMILES, hydrogens last

## CS(=O)(=O)CNC(=O)[C@@H](N)c1cccs1

Energy above the relaxed shape: 149.0 kJ/mol

atom	x (Å)	y (Å)	z (Å)	Fx (kJ/mol/Å)	Fy (kJ/mol/Å)	Fz (kJ/mol/Å)
C1	1.855	-0.336	1.460	0.9	0.3	1.8
S2	1.654	1.351	1.939	0.0	-0.7	2.1
O3	2.287	1.552	3.209	-0.1	0.0	-1.2
O4	1.993	2.182	0.819	0.9	1.0	-0.8
C5	-0.113	1.524	2.208	-1.4	0.4	1.5
N6	-0.862	1.285	1.015	-1.1	-1.5	0.6
C7	-1.373	0.054	0.754	0.9	4.4	-3.9
O8	-1.392	-0.858	1.558	0.2	-3.0	1.7
C9	-1.871	-0.136	-0.681	1.4	11.1	-3.2
N10	-2.269	1.138	-1.266	-5.4	2.3	2.2
C11	-0.732	-0.725	-1.463	-75.0	83.9	41.1
C12	-0.385	-2.044	-1.564	-375.5	170.5	219.0
C13	0.734	-2.044	-2.251	437.7	-1206.9	-179.6
C14	1.362	-1.058	-2.720	177.1	548.2	-150.5
S15	0.422	0.289	-2.242	-43.7	125.1	14.9
H16	1.436	-0.977	2.230	0.8	0.2	-0.2
H17	1.373	-0.504	0.500	-0.6	0.8	-1.0
H18	2.930	-0.479	1.374	-0.7	-0.7	-0.2
H19	-0.413	0.818	2.978	0.8	-0.4	0.1
H20	-0.227	2.546	2.565	0.2	-0.1	-0.2
H21	-0.806	1.934	0.244	0.1	-0.9	-0.9
H22	-2.665	-0.884	-0.620	-0.3	-0.6	-0.1
H23	-3.115	1.484	-0.832	-0.9	-0.3	-0.3
H24	-2.455	1.025	-2.254	1.8	0.7	1.1
H25	-0.968	-2.837	-1.121	29.0	-11.7	-16.6
H26	1.258	-3.201	-2.495	-140.1	309.3	65.8
H27	2.254	-0.910	-3.303	-6.8	-31.2	6.9